# Heats of reaction, computed (gas phase, 298.15 K, ±0.8 kcal/mol)

reaction	heat of reaction (kcal/mol)	ΔG (kcal/mol)	log10 K
CC(C)(Cl)CC(F)(F)F + ClCl ⇌ CC(Cl)(CCl)CC(F)(F)F + Cl	-26.6	-25.9	19.0
CC(C)(Cl)CC(F)(F)F ⇌ CC(C)=CC(F)(F)F + Cl	15.9	4.0	-2.9
CC(C)(Cl)CC(F)(F)F + ClCl ⇌ CC(C)(Cl)C(Cl)C(F)(F)F + Cl	-22.2	-21.2	15.6
CC(C)(Cl)CC(F)(F)F + C ⇌ CC(C)(C)Cl + CC(F)(F)F	-2.4	-3.6	2.6
CSc1ccc2c(O)c[nH]c2c1 + ClCl ⇌ CSc1ccc2c(O)c[nH]c2c1Cl + Cl	-29.3	-28.8	21.1
CSc1ccc2c(O)c[nH]c2c1 + OO ⇌ CS(=O)c1ccc2c(O)c[nH]c2c1 + O	-52.3	-50.1	36.8
CSc1ccc2c(O)c[nH]c2c1 + ClCl ⇌ Oc1c[nH]c2cc(SCCl)ccc12 + Cl	-27.6	-26.8	19.7
CSc1ccc2c(O)c[nH]c2c1 + O[N+](=O)[O-] ⇌ CSc1ccc2c(O)c[nH]c2c1[N+](=O)[O-] + O	-27.7	-25.1	18.4
NNc1ncc(Cl)[nH]1 + ClCl ⇌ NNc1nc(Cl)c(Cl)[nH]1 + Cl	-27.4	-27.0	19.8
NNc1ncc(Cl)[nH]1 + O[N+](=O)[O-] ⇌ NNc1nc([N+](=O)[O-])c(Cl)[nH]1 + O	-26.6	-25.2	18.5
O=S(=O)(CCc1ccccc1)NCF + O[N+](=O)[O-] ⇌ O=[N+]([O-])c1ccccc1CCS(=O)(=O)NCF + O	-25.3	-23.5	17.2
O=S(=O)(CCc1ccccc1)NCF + ClCl ⇌ O=S(=O)(NCF)C(Cl)Cc1ccccc1 + Cl	-23.1	-23.0	16.9
O=S(=O)(CCc1ccccc1)NCF + ClCl ⇌ O=S(=O)(CCc1ccccc1Cl)NCF + Cl	-29.9	-29.0	21.2
O=S(=O)(CCc1ccccc1)NCF + ClCl ⇌ O=S(=O)(CC(Cl)c1ccccc1)NCF + Cl	-28.0	-27.4	20.1
CCc1c[nH]c2cc(Cc3ccccc3)ccc12 + ClCl ⇌ CC(Cl)c1c[nH]c2cc(Cc3ccccc3)ccc12 + Cl	-30.7	-29.7	21.8
CCc1c[nH]c2cc(Cc3ccccc3)ccc12 + ClCl ⇌ CCc1c[nH]c2cc(Cc3ccccc3Cl)ccc12 + Cl	-30.3	-29.3	21.5
CCc1c[nH]c2cc(Cc3ccccc3)ccc12 + O[N+](=O)[O-] ⇌ CCc1c[nH]c2cc(Cc3ccccc3[N+](=O)[O-])ccc12 + O	-29.2	-27.0	19.8
CCc1c[nH]c2cc(Cc3ccccc3)ccc12 + C ⇌ CC + Cc1c[nH]c2cc(Cc3ccccc3)ccc12	2.4	1.3	-0.9
NCc1cc(N)nc(C(N)=O)c1 + ClCl ⇌ NCc1cc(C(N)=O)nc(N)c1Cl + Cl	-29.5	-28.7	21.0
NCc1cc(N)nc(C(N)=O)c1 + ClCl ⇌ NCc1cc(N)nc(C(N)=O)c1Cl + Cl	-22.6	-21.5	15.8
NCc1cc(N)nc(C(N)=O)c1 + O ⇌ N + NCc1cc(N)nc(C(=O)O)c1	2.8	3.3	-2.4
NCc1cc(N)nc(C(N)=O)c1 + ClCl ⇌ NC(=O)c1cc(C(N)Cl)cc(N)n1 + Cl	-32.8	-31.7	23.2
Cc1ccc(C=CP)cc1 + ClCl ⇌ Cc1ccc(C=CP)cc1Cl + Cl	-30.9	-29.9	21.9
Cc1ccc(C=CP)cc1 + ClCl ⇌ PC=Cc1ccc(CCl)cc1 + Cl	-27.7	-26.9	19.7
Cc1ccc(C=CP)cc1 + C ⇌ C=CP + Cc1ccc(C)cc1	7.7	5.8	-4.2
Cc1ccc(C=CP)cc1 + Cl ⇌ Cc1ccc(CC(P)Cl)cc1	-11.4	-0.3	0.2